## Proton affinities (computed, gas phase, 298.15 K, ±0.5 kcal/mol)

### C#CCC=Cc1cccc(CO)c1

ion formed: atom | proton affinity (kcal/mol)
C#CCC=Cc1cccc(C[OH2+])c1: O | 192.5

### CCc1cccc(NC(=O)CC(=O)OC)c1

CCc1cccc(NC(=[OH+])CC(=O)OC)c1: O | 218.7

### CN=C(CSC)OC

C[NH+]=C(CSC)OC: N | 232.3
CN=C(C[SH+]C)OC: S | 202.5
CN=C(CSC)[OH+]C: O | 195.8

### Nc1cnn[nH]1

Nc1cn[nH+][nH]1: N | 212.2
[NH3+]c1cnn[nH]1: N | 188.5

### c1ncc2nn[nH]c2n1

c1nc2[nH]nnc2c[nH+]1: N | 210.1
c1ncc2[nH+]n[nH]c2n1: N | 203.6
c1ncc2nn[nH]c2[nH+]1: N | 201.0
c1ncc2n[nH+][nH]c2n1: N | 192.0

### CC(=O)NCNC(=O)CC(=O)O

CC(=[OH+])NCNC(=O)CC(=O)O: O | 225.9
CC(=O)NCNC(=[OH+])CC(=O)O: O | 217.9